A distorted molecule: computed positions (bohr) and forces (hartree/bohr, ±0.00018); atoms in the order of the SMILES, hydrogens last

**C=CC[C@@H](Cl)CC=O**

Energy above the relaxed shape: 0.0707 hartree

atom x y z Fx Fy Fz
C1 2.622 3.117 2.106 -0.0165 -0.0213 -0.0501
C2 1.913 2.454 -0.340 0.0599 0.0099 0.0567
C3 -0.606 1.923 -1.207 -0.0463 -0.0327 0.0538
C4 -1.223 -0.793 -2.152 0.2031 0.0234 0.0517
Cl5 0.642 -1.339 -5.025 -0.0080 0.0015 0.0040
C6 -0.323 -2.819 -0.303 -0.0170 -0.0367 0.0042
C7 -1.852 -2.980 2.094 -0.1178 0.1365 -0.0457
O8 -3.874 -1.457 2.430 0.0996 -0.0783 -0.0156
H9 4.605 3.316 2.657 -0.0108 0.0027 -0.0036
H10 1.128 3.216 3.482 0.0010 0.0041 0.0082
H11 3.460 2.229 -1.651 0.0009 0.0003 -0.0065
H12 -1.159 3.231 -2.509 -0.0136 0.0319 -0.0465
H13 -1.976 2.305 0.407 0.0151 -0.0094 -0.0152
H14 -2.893 -0.882 -2.616 -0.1740 -0.0147 -0.0470
H15 -0.591 -4.828 -1.157 0.0107 0.0329 0.0090
H16 1.672 -2.573 0.244 -0.0057 -0.0022 -0.0074
H17 -1.470 -4.179 3.512 0.0192 -0.0479 0.0501